Computed reaction enthalpies from bond strengths (isolated molecules, 298.15 K, bond dissociation enthalpies in kJ/mol, from a machine-learned potential, ±2 kJ/mol):

CCc1coc(N(C)C)n1 + OO (hydrogen peroxide) -> CC(O)c1coc(N(C)C)n1 + O (water)
Broken: C-H in CCc1coc(N(C)C)n1 365.1, O-O in OO (hydrogen peroxide) 209.5
Formed: C-O in CC(O)c1coc(N(C)C)n1 350.6, H-O in O (water) 496.4
ΔH = 574.6 - 847.0 = -272.4 kJ/mol

N#CN1CCC(Br)C1 + [H][H] (hydrogen) -> Br (hydrogen bromide) + N#CN1CCCC1
Broken: Br-C in N#CN1CCC(Br)C1 286.2, H-H in [H][H] (hydrogen) 435.4
Formed: Br-H in Br (hydrogen bromide) 364.7, C-H in N#CN1CCCC1 410.7
ΔH = 721.6 - 775.4 = -53.8 kJ/mol